# Enthalpies of homolysis of Oc1cncc(C(F)(F)F)c1 (calculated, gas phase, 298.15 K, from a machine-learned potential, ±2 kJ/mol)

bond  radicals formed                               enthalpy of homolysis (kJ/mol)
O-H   [O]c1cncc(C(F)(F)F)c1 + [H] (hydrogen atom)   376
C-H   Oc1[c]ncc(C(F)(F)F)c1 + [H] (hydrogen atom)   445
C-C   Oc1c[c]cnc1 + F[C](F)F                        457
C-H   Oc1cn[c]c(C(F)(F)F)c1 + [H] (hydrogen atom)   457
C-O   [OH] (hydroxyl radical) + FC(F)(F)c1c[c]cnc1  467
C-H   Oc1[c]c(C(F)(F)F)cnc1 + [H] (hydrogen atom)   479
C-F   Oc1cncc([C](F)F)c1 + [F] (fluorine atom)      497